# Heats of reaction, computed (gas phase, 298.15 K, machine-learned potential, ±0.6 kcal/mol)

reaction,type,ΔH (kcal/mol),ΔG (kcal/mol)
CC + N=COCBr = CC(=N)OCBr + C,reverse of the exchange of groups with methane,-9.2,-8.6
CC(=N)OCN + Br = CC(=N)OCBr + N,reverse of the exchange of bromine for amino,4.9,3.6
CC + CC(=N)OCC(C)C = CC(=N)OCC(C)(C)C + C,reverse of the exchange of groups with methane,-5.4,-4.0
CC(=N)OCC(C)(C)CCl + Cl = CC(=N)OCC(C)(C)C + ClCl,reverse of the chlorination of a saturated carbon,28.9,28.1
CC(=N)OC(Cl)C(C)C + Cl = CC(=N)OCC(C)C + ClCl,reverse of the chlorination of a saturated carbon,31.3,30.4
CCC + CCOC(C)=N = CC(=N)OCC(C)C + C,reverse of the exchange of groups with methane,-4.4,-2.7
CC(N)OCC(F)(F)F = CC(=N)OCC(F)(F)F + [H][H],reverse of the hydrogenation of the C=N bond,12.7,3.6
CC(=N)OC(Cl)C(F)(F)F + Cl = CC(=N)OCC(F)(F)F + ClCl,reverse of the chlorination of a saturated carbon,26.1,25.4